Heats of reaction (calculated, isolated molecules, 298.15 K, ±0.8 kcal/mol):

| reaction | type | reaction enthalpy (kcal/mol) | ΔG (kcal/mol) |
| --- | --- | --- | --- |
| Sc1cc2c(Cl)ccc(S)c2[nH]1 + Cl (hydrogen chloride) = Sc1cc2cccc(S)c2[nH]1 + ClCl (chlorine) | reverse of the chlorination of the aromatic ring | 29.8 | 29.4 |
| O=[N+]([O-])c1ccc(S)c2[nH]c(Br)cc12 + O (water) = Sc1cccc2cc(Br)[nH]c12 + O[N+](=O)[O-] (nitric acid) | reverse of the nitration of the aromatic ring with nitric acid | 29.9 | 28.9 |
| Sc1cccc2c(Cl)c(Cc3ccccc3)[nH]c12 + Cl (hydrogen chloride) = Sc1cccc2cc(Cc3ccccc3)[nH]c12 + ClCl (chlorine) | reverse of the chlorination of the aromatic ring | 28.4 | 28.0 |
| CCCc1cccc2cc(C3CC3)[nH]c12 = c1cc(C2CC2)c2[nH]c(C3CC3)cc2c1 + [H][H] (hydrogen) | reverse of the opening of the three-membered ring with hydrogen | 35.7 | 27.8 |
| O=[N+]([O-])c1ccc(-c2cccc3cc(C4CC4)[nH]c23)cc1 + O (water) = c1ccc(-c2cccc3cc(C4CC4)[nH]c23)cc1 + O[N+](=O)[O-] (nitric acid) | reverse of the nitration of the aromatic ring with nitric acid | 30.9 | 29.2 |
| ClC(c1ccccc1)c1cccc2cc[nH]c12 + Cl (hydrogen chloride) = c1ccc(Cc2cccc3cc[nH]c23)cc1 + ClCl (chlorine) | reverse of the chlorination of a saturated carbon | 28.3 | 27.5 |
| CCCc1cc2ccccc2[nH]1 = c1ccc2[nH]c(C3CC3)cc2c1 + [H][H] (hydrogen) | reverse of the opening of the three-membered ring with hydrogen | 36.3 | 28.8 |